# Computed bonds broken and formed (gas phase, 298.15 K, bond dissociation enthalpies in kJ/mol, ±3 kJ/mol)

Nc1cnc(Cc2ccccc2)cn1 + chlorine, ClCl → chloromethylbenzene, ClCc1ccccc1 + Nc1cnc(Cl)cn1: ΔH -77.4 kJ/mol
  broken: C-C in Nc1cnc(Cc2ccccc2)cn1 371.5, Cl-Cl in chlorine, ClCl 242.0
  formed: C-Cl in chloromethylbenzene, ClCc1ccccc1 299.6, C-Cl in Nc1cnc(Cl)cn1 391.3